Enthalpies of isomers (computed, isolated molecules, 298.15 K):

**C13H12O (±1 kJ/mol)**

isomer	relative enthalpy (kJ/mol)
C#C[C@@H]1C[C@H]1/C=C/Oc1ccccc1	5
C#C[C@@H]1C[C@H]1/C=C\Oc1ccccc1	5
C#C[C@@H]1C[C@@H]1/C=C/Oc1ccccc1	4
C#C[C@@H]1C[C@@H]1/C=C\Oc1ccccc1	0

**C12H11NO2S (±3 kJ/mol)**

isomer	relative enthalpy (kJ/mol)
O=[N+]([O-])c1ccc([C@H]2C=C[C@H](S)C=C2)cc1	386
N#Cc1ccc(CSC(=O)C[C@@H]2CO2)cc1	183
COC(=O)c1csc(Cc2ccccc2)n1	39
CSc1ccc2ccc(OC(C)=O)nc2c1	0